Distorted molecules, calculated positions (Å) and forces (eV/Å, ±0.009). Atoms in the order of the SMILES, hydrogens last

# C=C(C)COP(=O)(OC)OC

Energy above the relaxed shape: 1.439 eV

atom	x (Å)	y (Å)	z (Å)	Fx (eV/Å)	Fy (eV/Å)	Fz (eV/Å)
C1	-0.303	-2.977	-2.005	-1.174	-1.303	-0.586
C2	0.177	-1.756	-1.914	0.318	0.865	3.649
C3	0.441	-0.813	-2.955	2.597	2.674	-1.698
C4	0.552	-1.296	-0.498	1.246	3.308	-1.447
O5	-0.151	0.064	-0.187	-0.110	-3.550	-2.680
P6	-0.041	0.625	1.208	1.191	2.311	1.613
O7	-0.031	-0.321	2.354	-0.342	1.337	-1.205
O8	-1.137	1.816	1.082	-0.294	-1.544	1.880
C9	-2.482	1.430	1.506	-1.674	0.196	-2.851
O10	1.289	1.547	1.013	-0.808	-0.443	1.983
C11	1.811	2.125	2.285	2.538	-2.144	-2.786
H12	-0.576	-3.325	-3.024	0.166	-0.211	1.001
H13	-0.552	-3.567	-1.085	0.399	0.440	-1.233
H14	-0.081	0.177	-2.932	0.074	-1.020	0.437
H15	1.574	-0.484	-2.943	-1.957	-0.697	0.096
H16	0.288	-1.232	-3.927	-0.217	-0.283	-0.653
H17	1.628	-0.929	-0.407	-1.165	-1.044	-0.334
H18	0.321	-2.013	0.226	-0.519	-0.767	1.254
H19	-2.577	0.888	2.463	0.504	0.398	-0.499
H20	-2.923	0.768	0.607	0.806	1.230	2.171
H21	-3.093	2.396	1.490	0.924	-1.406	0.293
H22	1.220	2.875	2.647	-1.599	1.922	0.692
H23	1.938	1.331	2.997	-0.059	-0.282	0.358
H24	2.818	2.479	1.964	-0.845	0.013	0.547

# C/C(=C/C1CC1)c1ccc(N)cc1

Energy above the relaxed shape: 3.112 eV

atom	x (Å)	y (Å)	z (Å)	Fx (eV/Å)	Fy (eV/Å)	Fz (eV/Å)
C1	1.793	-0.246	2.194	3.018	0.870	2.582
C2	0.622	-0.002	1.460	0.547	-1.227	-5.329
C3	-0.561	0.064	1.961	-3.431	1.221	0.106
C4	-1.822	0.456	1.227	-0.530	-1.965	4.122
C5	-2.905	1.087	2.096	-2.819	0.301	-7.631
C6	-3.094	-0.311	1.661	-0.732	-3.527	0.546
C7	0.826	-0.063	-0.091	-0.419	-0.042	2.911
C8	0.048	-0.905	-0.897	2.174	2.592	-1.077
C9	0.258	-0.817	-2.277	-7.314	-6.379	0.639
C10	1.175	-0.160	-2.874	5.095	3.435	-3.529
N11	1.347	-0.183	-4.339	4.071	5.521	3.631
C12	2.016	0.632	-2.048	-0.753	-0.354	2.420
C13	1.870	0.704	-0.592	-2.821	-2.953	-6.117
H14	2.404	-1.098	1.969	-0.162	-0.806	-0.500
H15	1.568	-0.282	3.259	0.095	-0.026	0.178
H16	2.521	0.580	2.073	-0.316	-0.102	0.113
H17	-0.651	-0.012	3.026	-0.285	-0.039	0.548
H18	-1.853	0.676	0.235	0.504	0.834	-2.465
H19	-2.769	1.350	3.025	0.807	1.239	4.680
H20	-3.599	1.755	1.424	1.490	-0.802	1.850
H21	-3.027	-1.166	2.444	0.462	1.739	-1.173
H22	-3.872	-0.731	0.909	1.349	1.611	1.030
H23	-0.708	-1.499	-0.537	-1.482	-1.148	0.972
H24	-0.515	-1.526	-2.962	2.176	1.939	1.779
H25	1.097	-0.958	-4.791	-1.036	-3.792	-1.749
H26	2.378	0.141	-4.568	-3.071	-1.161	0.414
H27	2.772	1.208	-2.466	1.282	0.909	-0.893
H28	2.448	1.298	-0.035	2.103	2.113	1.944

# C#C/C(CCC#N)=N\C

Energy above the relaxed shape: 0.325 eV

atom	x (Å)	y (Å)	z (Å)	Fx (eV/Å)	Fy (eV/Å)	Fz (eV/Å)
C1	-0.928	2.913	0.137	-0.559	1.561	0.243
C2	-0.510	1.797	0.020	0.502	-1.095	-0.064
C3	-0.045	0.423	-0.157	-2.422	1.967	-0.665
C4	-1.015	-0.440	-0.856	-0.666	-1.583	-1.062
C5	-0.620	-1.955	-0.845	1.073	2.025	-0.218
C6	-0.673	-2.472	0.497	-0.238	-0.400	-0.680
N7	-0.822	-3.004	1.502	-0.016	-0.295	1.133
N8	1.038	-0.018	0.212	3.146	-1.030	1.452
C9	1.986	0.824	0.942	1.570	-0.417	-1.873
H10	-1.286	3.920	0.279	0.192	-0.583	-0.121
H11	-2.002	-0.339	-0.419	-0.143	0.116	0.252
H12	-1.154	-0.125	-1.903	0.256	0.040	0.269
H13	-1.248	-2.490	-1.515	-0.677	-0.563	-0.270
H14	0.408	-2.044	-1.215	-0.193	-0.002	0.130
H15	2.184	0.377	1.913	0.122	-0.057	-0.121
H16	2.969	0.848	0.297	-1.746	-0.148	1.447
H17	1.650	1.840	1.053	-0.197	0.465	0.149

# C=CCS/C=C\O

Energy above the relaxed shape: 0.720 eV

atom	x (Å)	y (Å)	z (Å)	Fx (eV/Å)	Fy (eV/Å)	Fz (eV/Å)
C1	-1.171	1.533	-0.694	0.880	-2.179	-0.876
C2	-0.929	0.298	-1.163	4.260	2.564	-0.283
C3	0.562	-0.101	-1.574	-4.200	-1.612	0.110
S4	1.138	-1.363	-0.448	0.460	-0.910	0.008
C5	1.304	-0.468	1.013	-3.113	-0.856	2.959
C6	0.350	-0.621	2.054	1.128	0.827	-2.130
O7	-0.802	-1.363	1.966	1.671	0.446	-0.566
H8	-0.341	2.184	-0.629	0.315	0.912	0.320
H9	-2.152	1.775	-0.446	-1.320	0.848	0.544
H10	-1.661	-0.383	-1.325	-2.026	-2.111	-0.337
H11	0.493	-0.640	-2.542	0.457	0.711	0.362
H12	1.186	0.728	-1.529	1.141	1.430	-0.355
H13	2.120	0.172	1.197	0.848	0.575	0.096
H14	0.421	0.006	2.946	-0.035	-0.549	-0.174
H15	-0.695	-1.756	1.073	-0.466	-0.093	0.325

# C#CC[C@@H]1CC[C@H](CC=C)C1=O

Energy above the relaxed shape: 0.632 eV

atom	x (Å)	y (Å)	z (Å)	Fx (eV/Å)	Fy (eV/Å)	Fz (eV/Å)
C1	1.650	0.240	-4.046	3.998	0.910	-4.633
C2	0.920	0.052	-3.170	-4.830	-1.229	5.128
C3	-0.101	-0.171	-2.078	4.067	1.143	0.848
C4	-0.200	1.119	-1.184	1.173	-1.017	-0.642
C5	1.120	1.461	-0.441	-1.581	-0.145	0.496
C6	0.995	0.649	0.847	-1.185	2.894	1.473
C7	-0.520	0.801	1.250	1.260	-0.619	-0.958
C8	-1.078	-0.224	2.193	-1.306	-1.188	-0.558
C9	-1.012	-1.650	1.626	0.921	1.574	1.632
C10	-0.250	-2.597	2.143	0.264	-1.313	0.093
C11	-1.191	0.779	-0.111	-0.750	1.099	0.040
O12	-2.365	0.578	-0.338	0.145	-0.293	0.272
H13	2.339	0.371	-4.857	-0.268	0.006	0.336
H14	0.265	-1.001	-1.441	-0.346	0.230	-0.387
H15	-1.017	-0.392	-2.476	-2.287	-0.607	-0.947
H16	-0.522	1.905	-1.837	-0.410	0.478	-0.123
H17	1.136	2.524	-0.225	-0.060	0.187	0.139
H18	2.001	1.246	-0.980	0.897	-0.383	-0.801
H19	1.623	1.029	1.669	-0.047	-0.262	-0.401
H20	1.180	-0.347	0.695	0.673	-2.493	-0.401
H21	-0.655	1.788	1.663	-0.139	0.539	0.084
H22	-2.156	0.028	2.350	0.783	-0.188	0.125
H23	-0.548	-0.216	3.125	0.162	0.147	0.619
H24	-1.569	-1.848	0.780	-1.185	-0.321	-1.688
H25	-0.217	-3.621	1.720	-0.032	0.826	0.271
H26	0.326	-2.430	3.043	0.086	0.029	-0.014

# C/N=C(/CC(N)=O)c1ccc(C#N)cc1

Energy above the relaxed shape: 1.413 eV

atom	x (Å)	y (Å)	z (Å)	Fx (eV/Å)	Fy (eV/Å)	Fz (eV/Å)
C1	0.686	-0.824	-2.457	1.398	-4.570	-1.918
N2	-0.368	-1.361	-1.658	-0.256	-0.189	-0.952
C3	-0.525	-0.973	-0.478	1.459	1.014	2.456
C4	-1.701	-1.468	0.291	-1.777	0.533	-1.508
C5	-2.999	-0.682	-0.176	2.358	-2.300	-0.730
N6	-3.380	-0.946	-1.417	-1.451	1.271	-3.738
O7	-3.603	0.051	0.509	-1.530	2.529	2.952
C8	0.433	-0.036	0.333	-0.844	-0.590	-0.344
C9	-0.163	1.040	1.038	3.226	-0.682	-0.206
C10	0.710	1.899	1.752	-2.401	-0.335	-0.002
C11	2.060	1.675	1.796	0.052	-0.907	-1.521
C12	2.893	2.572	2.458	2.113	2.540	1.782
N13	3.579	3.366	2.992	-1.124	-1.415	-0.866
C14	2.640	0.645	1.032	-2.495	-0.651	0.785
C15	1.836	-0.301	0.404	-2.939	4.650	1.708
H16	1.211	-0.038	-2.062	0.808	2.381	0.609
H17	1.533	-1.661	-2.604	-1.694	1.392	0.547
H18	0.348	-0.774	-3.494	-0.065	0.789	0.253
H19	-1.684	-1.322	1.325	0.472	0.310	1.518
H20	-1.844	-2.515	0.090	-0.097	-0.408	-0.210
H21	-4.041	-0.193	-1.882	1.872	-2.300	1.444
H22	-2.675	-1.361	-2.029	-0.418	0.210	0.195
H23	-1.202	1.179	1.014	-1.224	0.299	0.034
H24	0.245	2.705	2.311	0.342	0.012	-0.042
H25	3.647	0.482	1.108	2.453	-0.209	-0.023
H26	2.228	-1.011	-0.156	1.764	-3.376	-2.224

# OB(O)C/C=C/C(F)F

Energy above the relaxed shape: 0.183 eV

atom	x (Å)	y (Å)	z (Å)	Fx (eV/Å)	Fy (eV/Å)	Fz (eV/Å)
O1	0.298	2.402	2.399	-0.074	-1.758	-0.586
B2	0.278	1.589	1.270	-0.205	2.352	-0.407
O3	0.449	2.246	0.032	-0.108	-1.076	1.638
C4	-0.007	0.049	1.421	-0.207	0.780	-0.072
C5	-0.521	-0.562	0.183	0.309	-0.157	-0.434
C6	0.243	-1.177	-0.714	1.373	-0.261	-0.359
C7	-0.271	-1.713	-2.008	0.796	-0.501	0.015
F8	-1.558	-1.407	-2.190	-0.587	0.185	-0.236
F9	0.444	-1.198	-3.067	-0.227	0.092	0.334
H10	0.484	3.309	2.210	0.155	0.665	-0.325
H11	0.380	1.593	-0.664	0.033	-0.025	-0.363
H12	0.926	-0.379	1.699	0.899	-0.577	0.233
H13	-0.665	-0.084	2.260	-0.407	-0.097	0.371
H14	-1.547	-0.428	-0.093	-0.520	0.080	0.141
H15	1.340	-1.349	-0.576	-1.096	0.200	0.043
H16	-0.152	-2.798	-2.080	-0.135	0.097	0.007

# CN(C)CC(=O)O/N=C/c1ccncc1

Energy above the relaxed shape: 0.751 eV

atom	x (Å)	y (Å)	z (Å)	Fx (eV/Å)	Fy (eV/Å)	Fz (eV/Å)
C1	-4.431	-0.692	-0.206	-0.018	-0.018	0.001
N2	-3.818	-0.384	1.076	-0.080	0.025	0.001
C3	-3.634	-1.567	1.898	-0.004	-0.035	0.021
C4	-2.641	0.431	0.973	-0.496	-0.125	0.133
C5	-1.435	-0.205	0.293	-4.801	-4.173	-0.514
O6	-1.381	-1.272	-0.235	-0.661	-1.680	-0.602
O7	-0.510	0.572	0.378	7.961	6.732	0.752
N8	0.780	0.205	-0.242	-0.674	-1.090	-0.359
C9	1.721	1.050	-0.065	-1.196	0.343	0.593
C10	3.047	0.786	-0.628	0.053	-0.099	-0.085
C11	3.333	-0.364	-1.364	-0.043	-0.025	-0.002
C12	4.618	-0.533	-1.854	0.012	0.024	0.010
N13	5.613	0.343	-1.666	-0.025	0.014	0.012
C14	5.327	1.439	-0.962	0.032	-0.018	-0.020
C15	4.072	1.705	-0.426	-0.080	0.050	0.047
H16	-4.597	0.234	-0.757	0.003	-0.002	0.001
H17	-3.830	-1.368	-0.823	0.015	0.013	0.006
H18	-5.401	-1.156	-0.026	0.001	0.011	0.000
H19	-2.966	-2.308	1.447	0.008	0.010	-0.008
H20	-3.229	-1.273	2.867	-0.003	0.006	-0.006
H21	-4.604	-2.033	2.067	0.007	0.016	-0.001
H22	-2.322	0.742	1.970	-0.023	-0.019	0.002
H23	-2.874	1.344	0.422	-0.022	-0.005	-0.009
H24	1.560	1.963	0.503	0.051	0.077	0.031
H25	2.566	-1.103	-1.544	-0.008	-0.008	0.002
H26	4.869	-1.415	-2.427	-0.003	-0.014	-0.007
H27	6.140	2.139	-0.818	-0.012	-0.003	0.002
H28	3.901	2.613	0.136	0.007	-0.007	-0.003